Conformers of CP(C)[C@@H]1CNCC[C@@H]2[C@H]1CSC[C@@H]2[C@@H](Oc1cnsn1)C(=O)O (calculated, isolated molecules, atoms numbered as in the SMILES, hydrogens last, ±0.1 kcal/mol)

conformer	shape	relative energy (kcal/mol)
1	C1-P2-C4-C5 178°; C13-C14-C15-O16 -42°; C14-C15-O16-C17 -169°; C15-O16-C17-C18 180°; C14-C15-C22-O23 74°; C8 on C9 axial; C4 on C10 equatorial; C15 on C14 equatorial	0.00
2	C1-P2-C4-C5 42°; C13-C14-C15-O16 65°; C14-C15-O16-C17 -163°; C15-O16-C17-C18 176°; C14-C15-C22-O23 89°; C8 on C9 axial; C4 on C10 equatorial; C15 on C14 equatorial	0.24
3	C1-P2-C4-C5 -68°; C13-C14-C15-O16 59°; C14-C15-O16-C17 49°; C15-O16-C17-C18 -154°; C14-C15-C22-O23 104°; C8 on C9 axial; C4 on C10 equatorial; C15 on C14 equatorial; hydrogen bond O24-H···N21 1.79 Å	1.24
4	C1-P2-C4-C5 -66°; C13-C14-C15-O16 -42°; C14-C15-O16-C17 -171°; C15-O16-C17-C18 1°; C14-C15-C22-O23 -99°; C8 on C9 axial; C4 on C10 equatorial; C15 on C14 equatorial	3.42
5	C1-P2-C4-C5 179°; C13-C14-C15-O16 -41°; C14-C15-O16-C17 -174°; C15-O16-C17-C18 -175°; C14-C15-C22-O23 -91°; C8 on C9 axial; C4 on C10 equatorial; C15 on C14 equatorial	4.65